Calculated conformers (gas phase, atoms numbered as in the SMILES, hydrogens last, ±0.4 kJ/mol):

**C=C(C)CC(=S)SC**

conformer: shape | relative energy (kJ/mol)
- 1: C1-C2-C4-C5 -109°; C2-C4-C5-S6 -92°; C4-C5-S7-C8 -178° | 0.0
- 2: C1-C2-C4-C5 -117°; C2-C4-C5-S6 68°; C4-C5-S7-C8 179° | 0.4
- 3: C1-C2-C4-C5 5°; C2-C4-C5-S6 -89°; C4-C5-S7-C8 -178° | 2.8

**NC(=O)[C@@H]1CCSCN1**

- 1: H10-N1-C2-O3 -6°; N1-C2-C4-C5 148°; C2 on C4 equatorial | 0.0
- 2: H10-N1-C2-O3 177°; N1-C2-C4-C5 160°; C2 on C4 axial | 0.5
- 3: H10-N1-C2-O3 7°; N1-C2-C4-C5 100°; C2 on C4 equatorial | 11.2
- 4: H10-N1-C2-O3 -5°; N1-C2-C4-C5 137° | 15.8

**CC(=O)O[C@@H](Cc1ccc(C#N)cc1)N=O**

- 1: C1-C2-O4-C5 173°; C2-O4-C5-C6 164°; O4-C5-C6-C7 57°; C5-C6-C7-C8 -90°; O4-C5-N15-O16 6° | 0.0
- 2: C1-C2-O4-C5 172°; C2-O4-C5-C6 164°; O4-C5-C6-C7 59°; C5-C6-C7-C8 -87°; O4-C5-N15-O16 6° | 0.0
- 3: C1-C2-O4-C5 173°; C2-O4-C5-C6 163°; O4-C5-C6-C7 -171°; C5-C6-C7-C8 -99°; O4-C5-N15-O16 8° | 3.9
- 4: C1-C2-O4-C5 -177°; C2-O4-C5-C6 -59°; O4-C5-C6-C7 -49°; C5-C6-C7-C8 -78°; O4-C5-N15-O16 1° | 8.5
- 5: C1-C2-O4-C5 180°; C2-O4-C5-C6 80°; O4-C5-C6-C7 48°; C5-C6-C7-C8 83°; O4-C5-N15-O16 3° | 8.7